Bond strengths, calculated (gas phase, 298.15 K, from a machine-learned potential, ±0.019 eV):

**[N-]=[N+]=NC(=O)C[SiH3]**

bond: radicals formed, bond dissociation enthalpy (eV)
C-N: [N]=[N+]=[N-] + O=[C]C[SiH3], 3.383
C-Si: [CH2]C(=O)N=[N+]=[N-] + [SiH3], 3.601
C-C: [N-]=[N+]=N[C]=O + [CH2][SiH3], 3.857
Si-H: [N-]=[N+]=NC(=O)C[SiH2] + [H], 4.007
C-H: [N-]=[N+]=NC(=O)[CH][SiH3] + [H], 4.143

**C#CCC(=O)NC**

C-C: C#C[CH2] + CN[C]=O, 3.354
C-H: C#C[CH]C(=O)NC + [H], 3.767
C-H: C#CCC(=O)N[CH2] + [H], 4.064
C-N: C#CCC([NH])=O + [CH3], 4.233
C-N: C#CC[C]=O + C[NH], 4.323
N-H: C#CCC(=O)[N]C + [H], 4.750
C-C: [C]#C + [CH2]C(=O)NC, 5.305
C-H: [C]#CCC(=O)NC + [H], 5.790